Bond dissociation enthalpies, computed (gas phase, 298.15 K, ±0.5 kcal/mol)

**CC(=O)NCC#CCCc1ccccc1**

bond,radicals formed,bond dissociation enthalpy (kcal/mol)
C-C,[CH3] (methyl radical) + O=[C]NCC#CCCc1ccccc1,88.6
C-N,C[C]=O (acetyl radical) + [NH]CC#CCCc1ccccc1,97.4
C-N,CC([NH])=O + [CH2]C#CCCc1ccccc1,84.2
C-C,[CH2]NC(C)=O + [C]#CCCc1ccccc1,118.0
C-C,[C]#CCNC(C)=O + [CH2]Cc1ccccc1,127.7
C-C,[CH2]C#CCNC(C)=O + [CH2]c1ccccc1 (benzyl radical),68.5
C-C,[CH2]CC#CCNC(C)=O + [c]1ccccc1 (phenyl radical),105.5
C-H,[CH2]C(=O)NCC#CCCc1ccccc1 + [H] (hydrogen atom),98.5
N-H,CC(=O)[N]CC#CCCc1ccccc1 + [H] (hydrogen atom),110.1
C-H,CC(=O)N[CH]C#CCCc1ccccc1 + [H] (hydrogen atom),82.5
C-H,CC(=O)NCC#C[CH]Cc1ccccc1 + [H] (hydrogen atom),88.4
C-H,CC(=O)NCC#CC[CH]c1ccccc1 + [H] (hydrogen atom),90.5
C-H,CC(=O)NCC#CCCc1[c]cccc1 + [H] (hydrogen atom),112.5
C-H,CC(=O)NCC#CCCc1c[c]ccc1 + [H] (hydrogen atom),112.5
C-H,CC(=O)NCC#CCCc1cc[c]cc1 + [H] (hydrogen atom),113.0

**Oc1ccnc(S)c1**

bond,radicals formed,bond dissociation enthalpy (kcal/mol)
C-O,[OH] (hydroxyl radical) + Sc1c[c]ccn1,112.7
C-S,Oc1c[c]ncc1 + [SH] (sulfanyl radical),85.1
O-H,[O]c1ccnc(S)c1 + [H] (hydrogen atom),95.1
C-H,Oc1[c]cnc(S)c1 + [H] (hydrogen atom),114.8
C-H,Oc1c[c]nc(S)c1 + [H] (hydrogen atom),108.0
S-H,Oc1ccnc([S])c1 + [H] (hydrogen atom),86.5
C-H,Oc1[c]c(S)ncc1 + [H] (hydrogen atom),114.2

**CC(=O)NCC(CCF)N(C)C**

bond,radicals formed,bond dissociation enthalpy (kcal/mol)
C-C,[CH3] (methyl radical) + CN(C)C(CCF)CN[C]=O,88.3
C-N,C[C]=O (acetyl radical) + CN(C)C(C[NH])CCF,98.0
C-N,CC([NH])=O + [CH2]C(CCF)N(C)C,97.6
C-C,[CH2]NC(C)=O + CN(C)[CH]CCF,75.7
C-C,CC(=O)NC[CH]N(C)C + [CH2]CF,82.2
C-C,[CH2]C(CNC(C)=O)N(C)C + [CH2]F,91.6
C-F,[CH2]CC(CNC(C)=O)N(C)C + [F] (fluorine atom),112.6
C-N,CC(=O)NC[CH]CCF + C[N]C,78.5
C-N,C[N]C(CCF)CNC(C)=O + [CH3] (methyl radical),77.3
C-H,[CH2]C(=O)NCC(CCF)N(C)C + [H] (hydrogen atom),99.5
N-H,CC(=O)[N]CC(CCF)N(C)C + [H] (hydrogen atom),107.6
C-H,CC(=O)N[CH]C(CCF)N(C)C + [H] (hydrogen atom),91.5
C-H,CC(=O)NC[C](CCF)N(C)C + [H] (hydrogen atom),90.1
C-H,CC(=O)NCC([CH]CF)N(C)C + [H] (hydrogen atom),99.9
C-H,CC(=O)NCC(C[CH]F)N(C)C + [H] (hydrogen atom),99.2
C-H,[CH2]N(C)C(CCF)CNC(C)=O + [H] (hydrogen atom),92.9

**CC(=O)Nc1cc(-c2ccccc2)cc(F)n1**

bond,radicals formed,bond dissociation enthalpy (kcal/mol)
C-C,[CH3] (methyl radical) + O=[C]Nc1cc(-c2ccccc2)cc(F)n1,89.0
C-N,C[C]=O (acetyl radical) + [NH]c1cc(-c2ccccc2)cc(F)n1,87.1
C-N,CC([NH])=O + Fc1cc(-c2ccccc2)c[c]n1,112.5
C-C,CC(=O)Nc1c[c]cc(F)n1 + [c]1ccccc1 (phenyl radical),119.1
C-F,CC(=O)Nc1cc(-c2ccccc2)c[c]n1 + [F] (fluorine atom),126.9
C-H,[CH2]C(=O)Nc1cc(-c2ccccc2)cc(F)n1 + [H] (hydrogen atom),97.9
N-H,CC(=O)[N]c1cc(-c2ccccc2)cc(F)n1 + [H] (hydrogen atom),102.1
C-H,CC(=O)Nc1[c]c(-c2ccccc2)cc(F)n1 + [H] (hydrogen atom),114.6
C-H,CC(=O)Nc1cc(-c2[c]cccc2)cc(F)n1 + [H] (hydrogen atom),112.5
C-H,CC(=O)Nc1cc(-c2c[c]ccc2)cc(F)n1 + [H] (hydrogen atom),112.8
C-H,CC(=O)Nc1cc(-c2cc[c]cc2)cc(F)n1 + [H] (hydrogen atom),113.0
C-H,CC(=O)Nc1cc(-c2ccccc2)[c]c(F)n1 + [H] (hydrogen atom),116.0

**C=C(C)C=C=CCC#N**

bond,radicals formed,bond dissociation enthalpy (kcal/mol)
C-C,C=[C]C=C=CCC#N + [CH3] (methyl radical),102.3
C-C,C=[C]C + [CH]=C=CCC#N,92.9
C-C,[CH]=C=CC(=C)C + [CH2]C#N,65.4
C-C,[CH2]C=C=CC(=C)C + [C]#N,106.8
C-H,[CH]=C(C)C=C=CCC#N + [H] (hydrogen atom),112.8
C-H,[CH2]C(=C)C=C=CCC#N + [H] (hydrogen atom),90.4
C-H,C=C(C)[C]=C=CCC#N + [H] (hydrogen atom),87.5
C-H,C=C(C)C=C=[C]CC#N + [H] (hydrogen atom),84.9
C-H,C=C(C)C=C=C[CH]C#N + [H] (hydrogen atom),82.2

**CC(C)(C)c1cc(C#N)n[nH]1**

bond,radicals formed,bond dissociation enthalpy (kcal/mol)
C-C,[CH3] (methyl radical) + C[C](C)c1cc(C#N)n[nH]1,76.5
C-C,C[C](C)C (tert-butyl radical) + N#Cc1c[c][nH]n1,109.3
C-C,CC(C)(C)c1c[c]n[nH]1 + [C]#N,137.4
C-H,[CH2]C(C)(C)c1cc(C#N)n[nH]1 + [H] (hydrogen atom),103.1
C-H,CC(C)(C)c1[c]c(C#N)n[nH]1 + [H] (hydrogen atom),121.6
N-H,CC(C)(C)C1=CC(C#N)=N[N]1 + [H] (hydrogen atom),105.5